Computed conformers (isolated molecules, atoms numbered as in the SMILES, hydrogens last, ±0.1 kcal/mol):

ON[C@@H]1CCC[C@@H](OCc2ccccn2)CC1

conformer: shape, energy above the lowest (kcal/mol)
- 1: H18-O1-N2-C3 128°; O1-N2-C3-C4 -77°; C6-C7-O8-C9 -72°; C7-O8-C9-C10 -172°; O8-C9-C10-C11 -3°, 0.00
- 2: H18-O1-N2-C3 -126°; O1-N2-C3-C4 -169°; C6-C7-O8-C9 -153°; C7-O8-C9-C10 -179°; O8-C9-C10-C11 0°, 0.35
- 3: H18-O1-N2-C3 -124°; O1-N2-C3-C4 -168°; C6-C7-O8-C9 -81°; C7-O8-C9-C10 -75°; O8-C9-C10-C11 -24°, 0.62
- 4: H18-O1-N2-C3 -125°; O1-N2-C3-C4 70°; C6-C7-O8-C9 -81°; C7-O8-C9-C10 -75°; O8-C9-C10-C11 -22°, 1.58
- 5: H18-O1-N2-C3 -124°; O1-N2-C3-C4 -169°; C6-C7-O8-C9 -78°; C7-O8-C9-C10 135°; O8-C9-C10-C11 -7°, 1.71

ON[C@@H]1CCC[C@@H](Oc2cc3ccccc3nn2)S1

- 1: H20-O1-N2-C3 -47°; O1-N2-C3-C4 -179°; C6-C7-O8-C9 -85°; C7-O8-C9-C10 -178°; N2 on C3 axial; O8 on C7 equatorial, 0.00
- 2: H20-O1-N2-C3 48°; O1-N2-C3-C4 62°; C6-C7-O8-C9 -82°; C7-O8-C9-C10 -179°; N2 on C3 equatorial; O8 on C7 axial, 0.22
- 3: H20-O1-N2-C3 -130°; O1-N2-C3-C4 71°; C6-C7-O8-C9 -160°; C7-O8-C9-C10 -169°; N2 on C3 axial; O8 on C7 equatorial, 0.79
- 4: H20-O1-N2-C3 -47°; O1-N2-C3-C4 -173°; C6-C7-O8-C9 -168°; C7-O8-C9-C10 -173°, 2.06
- 5: H20-O1-N2-C3 -121°; O1-N2-C3-C4 -63°; C6-C7-O8-C9 85°; C7-O8-C9-C10 162°; N2 on C3 equatorial; O8 on C7 axial, 3.46